Isomers (computed, isolated molecules, 298.15 K, ±0.18 kcal/mol)

**C5H9N2P**

{"isomer": "CP(C)[C@H]1N[C@H]1C#N", "relative_enthalpy_kcal_per_mol": 0.3}
{"isomer": "CP(C)[C@H]1N[C@@H]1C#N", "relative_enthalpy_kcal_per_mol": 0.0}

**C6H9NS**

{"isomer": "N#C[C@H]1CCC[C@H]1S", "relative_enthalpy_kcal_per_mol": 0.3}
{"isomer": "N#C[C@H]1CCC[C@@H]1S", "relative_enthalpy_kcal_per_mol": 0.0}

**C13H20BrN5O2**

{"isomer": "CC[C@]1(NN)[C@H](Br)CC[C@@H]2CCO[C@]21Oc1ccnnn1", "relative_enthalpy_kcal_per_mol": 2.4}
{"isomer": "CC[C@]1(NN)[C@H](Br)CC[C@H]2CCO[C@]21Oc1ccnnn1", "relative_enthalpy_kcal_per_mol": 2.0}
{"isomer": "CC[C@]1(NN)[C@H](Br)CC[C@H]2CCO[C@@]21Oc1ccnnn1", "relative_enthalpy_kcal_per_mol": 0.1}
{"isomer": "CC[C@]1(NN)[C@H](Br)CC[C@@H]2CCO[C@@]21Oc1ccnnn1", "relative_enthalpy_kcal_per_mol": 0.0}